# Conformers, computed (gas phase, atoms numbered as in the SMILES, hydrogens last, ±0.4 kJ/mol)

## CC#C[C@@H]1N[C@@H]1C(F)(F)F

conformer: shape, relative energy (kJ/mol)
1: N5-C6-C7-F8 95°, 0.00
2: N5-C6-C7-F8 89°, 4.56

## CC#C[C@@H]1N[C@H]1C1CC1

1: N5-C6-C7-C8 -51°, 0.00
2: N5-C6-C7-C8 -179°, 6.33
3: N5-C6-C7-C8 129°, 7.93
4: N5-C6-C7-C8 131°, 11.82
5: N5-C6-C7-C8 22°, 12.72

## CC#C[C@@H]1N[C@@H]1CC

1: N5-C6-C7-C8 -159°, 0.00
2: N5-C6-C7-C8 77°, 1.76
3: N5-C6-C7-C8 76°, 1.80
4: N5-C6-C7-C8 79°, 3.13
5: N5-C6-C7-C8 -5°, 12.11

## CC#C[C@@H]1N[C@H]1CC

1: N5-C6-C7-C8 -80°, 0.00
2: N5-C6-C7-C8 156°, 0.90
3: N5-C6-C7-C8 44°, 3.52
4: N5-C6-C7-C8 161°, 8.10
5: N5-C6-C7-C8 -77°, 8.42